## Heats of reaction (computed, gas phase, 298.15 K, ±2 kJ/mol)

{"reaction": "O=C1CCCCN1 + chlorine, ClCl = O=C1CCCC(Cl)N1 + hydrogen chloride, Cl", "heat_of_reaction_kj_per_mol": -139}
{"reaction": "O=C1CCCCN1 + chlorine, ClCl = O=C1CC(Cl)CCN1 + hydrogen chloride, Cl", "heat_of_reaction_kj_per_mol": -129}